Computed bonds broken and formed (gas phase, 298.15 K, bond dissociation enthalpies in kJ/mol, machine-learned potential, ±2 kJ/mol)

O=[N+]([O-])N1CCOC(CO)C1 + N → NN1CCOC(CO)C1 + O=[NH+][O-]
Broken: N-N in O=[N+]([O-])N1CCOC(CO)C1 197.7, N-H in N 448.6
Formed: N-N in NN1CCOC(CO)C1 267.1, N-H in O=[NH+][O-] 294.5
ΔH = 646.3 - 561.6 = 84.7 kJ/mol

O=[N+]([O-])N1CCOC(F)C1 + N → N[N+](=O)[O-] + FC1CNCCO1
Broken: N-N in O=[N+]([O-])N1CCOC(F)C1 196.3, N-H in N 448.6
Formed: N-N in N[N+](=O)[O-] 215.4, N-H in FC1CNCCO1 392.9
ΔH = 644.9 - 608.3 = 36.6 kJ/mol

O=[N+]([O-])N1CCOC(c2ccccc2)C1 + Cl → O=[N+]([O-])N1CCOC(Cl)C1 + c1ccccc1
Broken: C-C in O=[N+]([O-])N1CCOC(c2ccccc2)C1 425.3, Cl-H in Cl 431.1
Formed: C-Cl in O=[N+]([O-])N1CCOC(Cl)C1 348.9, C-H in c1ccccc1 471.0
ΔH = 856.4 - 819.9 = 36.5 kJ/mol

OC1CN(c2ccccc2)CCO1 + O → Oc1ccccc1 + OC1CNCCO1
Broken: C-N in OC1CN(c2ccccc2)CCO1 403.1, O-H in O 496.4
Formed: C-O in Oc1ccccc1 465.9, N-H in OC1CNCCO1 403.2
ΔH = 899.5 - 869.1 = 30.4 kJ/mol

OCC1CN(C(F)(F)F)CCO1 + [H][H] → CC1CN(C(F)(F)F)CCO1 + O
Broken: C-O in OCC1CN(C(F)(F)F)CCO1 401.0, H-H in [H][H] 435.4
Formed: C-H in CC1CN(C(F)(F)F)CCO1 431.3, O-H in O 496.4
ΔH = 836.4 - 927.7 = -91.3 kJ/mol